Conformers, computed (gas phase, atoms numbered as in the SMILES, hydrogens last, ±0.1 kcal/mol)

CN(C)[C@H]1SCCC[C@H]1Nc1c(CC(F)F)cccc1C(F)(F)F:

{"conformer": "1", "shape": "C1-N2-C4-S5 83°; C8-C9-N10-C11 -83°; C9-N10-C11-C12 -63°; C11-C12-C13-C14 112°; C12-C13-C14-F15 -176°; N2 on C4 equatorial; N10 on C9 axial", "energy_above_the_lowest_kcal_per_mol": 0.00}
{"conformer": "2", "shape": "C1-N2-C4-S5 73°; C8-C9-N10-C11 -46°; C9-N10-C11-C12 -48°; C11-C12-C13-C14 -153°; C12-C13-C14-F15 -77°; N2 on C4 equatorial; N10 on C9 axial", "energy_above_the_lowest_kcal_per_mol": 1.73}
{"conformer": "3", "shape": "C1-N2-C4-S5 -167°; C8-C9-N10-C11 -38°; C9-N10-C11-C12 -51°; C11-C12-C13-C14 -156°; C12-C13-C14-F15 178°; N2 on C4 equatorial; N10 on C9 axial", "energy_above_the_lowest_kcal_per_mol": 3.22}
{"conformer": "4", "shape": "C1-N2-C4-S5 -52°; C8-C9-N10-C11 -45°; C9-N10-C11-C12 131°; C11-C12-C13-C14 89°; C12-C13-C14-F15 -66°; hydrogen bond N10-H···N2 2.06 Å", "energy_above_the_lowest_kcal_per_mol": 5.77}
{"conformer": "5", "shape": "C1-N2-C4-S5 176°; C8-C9-N10-C11 -30°; C9-N10-C11-C12 -58°; C11-C12-C13-C14 -68°; C12-C13-C14-F15 171°", "energy_above_the_lowest_kcal_per_mol": 6.37}

CN(C)[C@H]1SCCC[C@@H]1Nc1c(CC(F)F)cccc1C(F)(F)F:

{"conformer": "1", "shape": "C1-N2-C4-S5 -177°; C8-C9-N10-C11 88°; C9-N10-C11-C12 65°; C11-C12-C13-C14 -120°; C12-C13-C14-F15 180°; N2 on C4 axial; N10 on C9 axial", "energy_above_the_lowest_kcal_per_mol": 0.00}
{"conformer": "2", "shape": "C1-N2-C4-S5 75°; C8-C9-N10-C11 56°; C9-N10-C11-C12 61°; C11-C12-C13-C14 -113°; C12-C13-C14-F15 -66°; N2 on C4 equatorial; N10 on C9 equatorial", "energy_above_the_lowest_kcal_per_mol": 1.50}
{"conformer": "3", "shape": "C1-N2-C4-S5 -59°; C8-C9-N10-C11 -165°; C9-N10-C11-C12 -51°; C11-C12-C13-C14 -157°; C12-C13-C14-F15 -76°; N2 on C4 axial; N10 on C9 axial", "energy_above_the_lowest_kcal_per_mol": 2.32}
{"conformer": "4", "shape": "C1-N2-C4-S5 63°; C8-C9-N10-C11 -167°; C9-N10-C11-C12 -45°; C11-C12-C13-C14 -62°; C12-C13-C14-F15 -71°; N2 on C4 axial; N10 on C9 axial", "energy_above_the_lowest_kcal_per_mol": 2.45}
{"conformer": "5", "shape": "C1-N2-C4-S5 -175°; C8-C9-N10-C11 62°; C9-N10-C11-C12 -152°; C11-C12-C13-C14 106°; C12-C13-C14-F15 60°; N2 on C4 axial; N10 on C9 axial", "energy_above_the_lowest_kcal_per_mol": 2.98}